**Electron affinities of radicals (computed, gas phase, 298.15 K, from a machine-learned potential, ±2 kJ/mol)**

| radical | anion | electron affinity (kJ/mol) |
| --- | --- | --- |
| [CH2]C(=O)Nc1cncc(Cc2ccccc2)c1 | [CH2-]C(=O)Nc1cncc(Cc2ccccc2)c1 | 208 |
| [CH2]C(=O)Nc1cncc(NC(C)=O)c1 | [CH2-]C(=O)Nc1cncc(NC(C)=O)c1 | 217 |
| [CH2]C(=O)Nc1cncc(CO)c1 | [CH2-]C(=O)Nc1cncc(CO)c1 | 218 |
| [CH2]C(=O)Nc1cncc(Cl)c1 | [CH2-]C(=O)Nc1cncc(Cl)c1 | 221 |
| [CH2]C(=O)Oc1cncc(-c2ccccc2)c1 | [CH2-]C(=O)Oc1cncc(-c2ccccc2)c1 | 235 |
| [CH2]C(=O)Nc1cncc(S(C)(=O)=O)c1 | [CH2-]C(=O)Nc1cncc(S(C)(=O)=O)c1 | 241 |
| [CH2]C(=O)Oc1cncc(C(=O)O)c1 | [CH2-]C(=O)Oc1cncc(C(=O)O)c1 | 244 |
| CC(=O)Nc1cncc(C[O])c1 | CC(=O)Nc1cncc(C[O-])c1 | 246 |
| [CH2]S(=O)(=O)c1cncc(NC(C)=O)c1 | [CH2-]S(=O)(=O)c1cncc(NC(C)=O)c1 | 261 |
| [CH2]C(=O)Oc1cncc(C#N)c1 | [CH2-]C(=O)Oc1cncc(C#N)c1 | 264 |
| CC(=O)[N]c1cncc(Cc2ccccc2)c1 | CC(=O)[N-]c1cncc(Cc2ccccc2)c1 | 286 |
| CC(=O)[N]c1cncc(CO)c1 | CC(=O)[N-]c1cncc(CO)c1 | 296 |
| CC(=O)[N]c1cncc(NC(C)=O)c1 | CC(=O)[N-]c1cncc(NC(C)=O)c1 | 305 |
| CC(=O)[N]c1cncc(Cl)c1 | CC(=O)[N-]c1cncc(Cl)c1 | 308 |
| CC(=O)[N]c1cncc(S(C)(=O)=O)c1 | CC(=O)[N-]c1cncc(S(C)(=O)=O)c1 | 331 |
| CC(=O)Oc1cncc(C([O])=O)c1 | CC(=O)Oc1cncc(C(=O)[O-])c1 | 384 |